Electron affinities of radicals (computed, isolated molecules, 298.15 K, from a machine-learned potential, ±0.019 eV)

radical	anion	electron affinity (eV)
[O]C(=O)CC1=CC1	O=C([O-])CC1=CC1	3.574
O=C(O)[CH]C1=CC1	O=C(O)[CH-]C1=CC1	1.982
[O]C(=O)C1=CC1C=O	O=CC1C=C1C(=O)[O-]	4.135